# Calculated vibrations (gas phase, harmonic)

## NCc1cccc(NC(=O)c2nccs2)c1/N=C\[C@@H]1CCOS1, C15H16N4O2S2

Harmonic vibrations (cm^-1): 13, 24, 42, 58, 62, 76, 86, 95, 121, 126, 151, 183, 199, 200, 233, 281, 289, 301, 314, 328, 341, 389, 421, 468, 477, 487, 502, 536, 549, 578, 594, 616, 626, 630, 673, 696, 698, 707, 749, 756, 764, 785, 792, 806, 831, 880, 892, 901, 904, 909, 920, 926, 940, 973, 981, 989, 1019, 1051, 1060, 1084, 1090, 1098, 1139, 1142, 1168, 1188, 1192, 1195, 1204, 1248, 1255, 1275, 1294, 1300, 1308, 1316, 1352, 1353, 1359, 1376, 1410, 1423, 1439, 1478, 1484, 1506, 1512, 1514, 1528, 1584, 1636, 1647, 1654, 1697, 1740, 3013, 3024, 3056, 3086, 3105, 3110, 3121, 3127, 3174, 3201, 3234, 3246, 3262, 3485, 3545, 3573
Zero-point energy: 189.5 kcal/mol
Entropy at 298.15 K (vibrations below 60 cm^-1 counted as 60): 632.2 J/(mol K)
Rotational constants (GHz): 0.310, 0.156, 0.116

## CC(C)COc1cccc(Cl)c1, C10H13ClO

Harmonic vibrations (cm^-1): 44, 47, 86, 146, 185, 200, 218, 244, 254, 280, 340, 402, 413, 436, 452, 513, 584, 597, 694, 702, 789, 851, 857, 895, 912, 937, 943, 973, 987, 995, 1011, 1077, 1094, 1126, 1168, 1175, 1195, 1214, 1282, 1290, 1296, 1337, 1351, 1381, 1409, 1420, 1432, 1461, 1495, 1498, 1511, 1514, 1520, 1527, 1625, 1648, 2995, 3030, 3031, 3038, 3053, 3102, 3107, 3118, 3133, 3193, 3212, 3223, 3234
Zero-point energy: 130.8 kcal/mol
Entropy at 298.15 K (vibrations below 60 cm^-1 counted as 60): 457.0 J/(mol K)
Rotational constants (GHz): 1.510, 0.372, 0.308